Calculated enthalpies of homolysis (isolated molecules, 298.15 K, ±0.4 kcal/mol):

CC(CS)C(N)=O

bond: radicals formed | enthalpy of homolysis (kcal/mol)
C-S: [CH2]C(C)C(N)=O + [SH] (sulfanyl radical) | 76.7
C-C: C[CH]C(N)=O + [CH2]S | 77.7
C-C: [CH3] (methyl radical) + NC(=O)[CH]CS | 83.2
C-C: C[CH]CS + N[C]=O | 85.7
S-H: CC(C[S])C(N)=O + [H] (hydrogen atom) | 87.8
C-H: C[C](CS)C(N)=O + [H] (hydrogen atom) | 91.2
C-H: CC([CH]S)C(N)=O + [H] (hydrogen atom) | 94.8
C-N: CC([C]=O)CS + [NH2] (amino radical) | 99.8
C-H: [CH2]C(CS)C(N)=O + [H] (hydrogen atom) | 101.7
N-H: CC(CS)C([NH])=O + [H] (hydrogen atom) | 112.5

O=CC=O (glyoxal)

C-C: [CH]=O (formyl radical) + [CH]=O (formyl radical) | 70.8
C-H: O=[C]C=O + [H] (hydrogen atom) | 87.6

NCC(=O)C=O

C-H: N[CH]C(=O)C=O + [H] (hydrogen atom) | 71.1
C-C: NC[C]=O + [CH]=O (formyl radical) | 71.5
C-C: [CH2]N + O=[C]C=O | 76.3
C-N: [NH2] (amino radical) + [CH2]C(=O)C=O | 78.6
C-H: NCC(=O)[C]=O + [H] (hydrogen atom) | 88.1
N-H: [NH]CC(=O)C=O + [H] (hydrogen atom) | 101.0

NCC(O)CN

C-C: [CH2]N + NC[CH]O | 79.4
C-N: [NH2] (amino radical) + [CH2]C(O)CN | 87.3
C-H: N[CH]C(O)CN + [H] (hydrogen atom) | 92.1
C-H: NC[C](O)CN + [H] (hydrogen atom) | 93.8
C-O: NC[CH]CN + [OH] (hydroxyl radical) | 99.6
N-H: [NH]CC(O)CN + [H] (hydrogen atom) | 100.4
O-H: NCC([O])CN + [H] (hydrogen atom) | 107.6